Computed isomers (gas phase, 298.15 K)

C12H21N4O2PS2 (±0.3 kcal/mol):

isomer,ΔH relative to the lowest isomer listed (kcal/mol)
C=C[C@@H]1[C@H](N)C[C@@H](P(C)C)c2snnc2C[C@@H]1S(N)(=O)=O,2.9
C=C[C@@H]1[C@@H](N)C[C@@H](P(C)C)c2snnc2C[C@@H]1S(N)(=O)=O,2.7
C=C[C@@H]1[C@H](N)C[C@H](P(C)C)c2snnc2C[C@@H]1S(N)(=O)=O,2.6
C=C[C@@H]1[C@H](N)C[C@@H](P(C)C)c2snnc2C[C@H]1S(N)(=O)=O,0.0

C6H10N2O3 (±0.2 kcal/mol):

isomer,ΔH relative to the lowest isomer listed (kcal/mol)
CC(=O)O[C@@H]1C(=O)N[C@@H]1CN,0.7
CC(=O)O[C@@H]1C(=O)N[C@H]1CN,0.0

C12H11NO3 (±0.3 kcal/mol):

isomer,ΔH relative to the lowest isomer listed (kcal/mol)
C=C/C=C(/Cc1ccccc1)C(=O)[N+](=O)[O-],2.0
C=C/C=C(\Cc1ccccc1)C(=O)[N+](=O)[O-],0.0

C5H5FO (±0.17 kcal/mol):

isomer,ΔH relative to the lowest isomer listed (kcal/mol)
C#C/C=C\OCF,0.3
C#C/C=C/OCF,0.0

C8H12O3S (±0.2 kcal/mol):

isomer,ΔH relative to the lowest isomer listed (kcal/mol)
CS(=O)(=O)[C@@H](C=O)/C=C\C1CC1,1.9
CS(=O)(=O)[C@@H](C=O)/C=C/C1CC1,0.0

C9H6F3NS (±0.6 kcal/mol):

isomer,ΔH relative to the lowest isomer listed (kcal/mol)
FC(F)(F)c1ccc(CN=C=S)cc1,13.9
FC(F)(F)c1ccc(-c2cccs2)[nH]1,12.0
FC(F)(F)c1cccc2cc(S)[nH]c12,0.0